# Calculated reaction enthalpies from bond strengths (isolated molecules, 298.15 K, bond dissociation enthalpies in kJ/mol, ±2 kJ/mol)

CC1CCOC(C)C1 + hydrogen bromide, Br → bromomethane, CBr + CC1CCCCO1
Broken: C-C in CC1CCOC(C)C1 374, Br-H in hydrogen bromide, Br 365
Formed: C-Br in bromomethane, CBr 294, C-H in CC1CCCCO1 414
ΔH = 739 - 708 = 31 kJ/mol

CC1CCOCN1 + chlorine, ClCl → hydrogen chloride, Cl + ClCC1CCOCN1
Broken: H-C in CC1CCOCN1 427, Cl-Cl in chlorine, ClCl 242
Formed: H-Cl in hydrogen chloride, Cl 431, C-Cl in ClCC1CCOCN1 357
ΔH = 669 - 788 = -119 kJ/mol